# Calculated conformers (gas phase, atoms numbered as in the SMILES, hydrogens last, from a machine-learned potential, ±0.004 eV)

## N[C@H]1N[C@@H]1C(=O)O

conformer,shape,ΔE (eV)
1,H8-N1-C2-N3 89°; N3-C4-C5-O6 -20°; C4-C5-O7-H13 179°,0.000
2,H8-N1-C2-N3 96°; N3-C4-C5-O6 177°; C4-C5-O7-H13 7°; hydrogen bond O7-H···N3 1.98 Å,0.064
3,H8-N1-C2-N3 87°; N3-C4-C5-O6 155°; C4-C5-O7-H13 -179°,0.076
4,H8-N1-C2-N3 -45°; N3-C4-C5-O6 176°; C4-C5-O7-H13 7°; hydrogen bond O7-H···N3 1.97 Å,0.139
5,H8-N1-C2-N3 93°; N3-C4-C5-O6 -15°; C4-C5-O7-H13 0°,0.196

## N[C@H]1N[C@@H]1C(F)F

conformer,shape,ΔE (eV)
1,H8-N1-C2-N3 -33°; N3-C4-C5-F6 80°,0.000
2,H8-N1-C2-N3 94°; N3-C4-C5-F6 -169°,0.026
3,H8-N1-C2-N3 -35°; N3-C4-C5-F6 -40°,0.027
4,H8-N1-C2-N3 -27°; N3-C4-C5-F6 -158°,0.069
5,H8-N1-C2-N3 -151°; N3-C4-C5-F6 -44°,0.078

## N[C@H]1N[C@H]1C1CC1

conformer,shape,ΔE (eV)
1,H8-N1-C2-N3 -44°; N3-C4-C5-C6 -61°,0.000
2,H8-N1-C2-N3 -42°; N3-C4-C5-C6 180°,0.083
3,H8-N1-C2-N3 91°; N3-C4-C5-C6 -100°,0.093
4,H8-N1-C2-N3 -137°; N3-C4-C5-C6 -178°,0.111
5,H8-N1-C2-N3 -46°; N3-C4-C5-C6 6°,0.142

## N[C@H]1N[C@@H]1C1CC1

conformer,shape,ΔE (eV)
1,H8-N1-C2-N3 -148°; N3-C4-C5-C6 51°,0.000
2,H8-N1-C2-N3 80°; N3-C4-C5-C6 -132°,0.040
3,H8-N1-C2-N3 -47°; N3-C4-C5-C6 -20°,0.044
4,H8-N1-C2-N3 -150°; N3-C4-C5-C6 176°,0.062
5,H8-N1-C2-N3 93°; N3-C4-C5-C6 -129°,0.081

## N[C@H]1N[C@H]1[C@H]1CO1

conformer,shape,ΔE (eV)
1,H8-N1-C2-N3 -38°; N3-C4-C5-C6 -48°; hydrogen bond N1-H···O7 2.20 Å,0.000
2,H8-N1-C2-N3 -53°; N3-C4-C5-C6 -47°; hydrogen bond N1-H···O7 2.19 Å,0.068
3,H8-N1-C2-N3 -36°; N3-C4-C5-C6 122°,0.080
4,H8-N1-C2-N3 -153°; N3-C4-C5-C6 -165°,0.088
5,H8-N1-C2-N3 -151°; N3-C4-C5-C6 -64°; hydrogen bond N3-H···O7 2.25 Å,0.112

## N[C@H]1N[C@@H]1[C@H]1CO1

conformer,shape,ΔE (eV)
1,H8-N1-C2-N3 83°; N3-C4-C5-C6 -118°,0.000
2,H8-N1-C2-N3 93°; N3-C4-C5-C6 120°,0.034
3,H8-N1-C2-N3 -148°; N3-C4-C5-C6 -3°,0.046
4,H8-N1-C2-N3 77°; N3-C4-C5-C6 110°,0.076
5,H8-N1-C2-N3 -26°; N3-C4-C5-C6 112°,0.105